# Computed isomers of C7H8F3NO (isolated molecules, 298.15 K, ±0.2 kcal/mol)

isomer	enthalpy above the lowest of these (kcal/mol)
C=C(C)/N=C/C=C/OC(F)(F)F	0.0
C=C(C)/N=C/C=C\OC(F)(F)F	0.3
C=C(C)/N=C\C=C\OC(F)(F)F	2.4
C=C(C)/N=C\C=C/OC(F)(F)F	2.9